One bond to hydrogen stretched or pressed, calculated positions (Å) and forces (kcal/mol/Å, ±0.2). Atoms in the order of the SMILES, hydrogens last

molecule,bond,relaxed length (Å),length (Å),"force on H, away from its neighbour (kcal/mol/Å)",energy above the relaxed shape (kcal/mol)
CN(/C=C/CC(=O)O)Cc1ccco1,C11–H25,1.078,0.948,157.6,9.0

CN(/C=C/CC(=O)O)Cc1ccco1

Positions:
C1 0.487 2.099 -1.155
N2 -0.737 1.513 -0.653
C3 -0.999 0.203 -1.018
C4 -0.300 -0.551 -1.876
C5 -0.696 -1.956 -2.184
C6 0.252 -2.967 -1.586
O7 1.156 -2.734 -0.828
O8 -0.040 -4.218 -2.001
C9 -1.087 1.859 0.709
C10 -0.176 1.254 1.733
C11 0.677 0.198 1.720
C12 1.239 0.128 3.038
C13 0.683 1.141 3.742
O14 -0.184 1.845 2.961
H15 0.476 2.074 -2.243
H16 0.538 3.136 -0.833
H17 1.383 1.575 -0.803
H18 -1.883 -0.207 -0.539
H19 0.613 -0.183 -2.323
H20 -1.689 -2.182 -1.787
H21 -0.749 -2.156 -3.255
H22 0.595 -4.802 -1.566
H23 -1.068 2.944 0.815
H24 -2.116 1.539 0.888
H25 0.853 -0.377 0.987
H26 1.958 -0.583 3.402
H27 0.791 1.486 4.752

Forces:
C1 0.0 -0.6 -0.1
N2 -0.2 0.3 -0.5
C3 -0.4 0.4 1.0
C4 0.4 -0.5 -0.5
C5 -0.8 0.1 0.2
C6 1.2 0.6 1.1
O7 -0.5 -0.3 -0.6
O8 0.1 -1.0 -0.2
C9 0.4 -0.5 0.2
C10 0.2 0.8 2.2
C11 -29.5 94.2 119.0
C12 -1.3 1.6 0.2
C13 -0.2 -0.2 -0.8
O14 0.4 -0.4 -0.1
H15 0.0 0.1 0.1
H16 0.1 0.3 0.2
H17 0.0 0.1 0.0
H18 0.1 0.0 -0.2
H19 0.0 0.1 0.1
H20 0.4 0.0 -0.1
H21 0.0 0.0 -0.2
H22 -0.4 0.5 -0.2
H23 0.0 0.1 0.0
H24 0.1 0.0 0.1
H25 29.7 -95.7 -121.7
H26 0.3 -0.3 0.2
H27 0.0 0.3 0.6